# Conformers, calculated (gas phase, atoms numbered as in the SMILES, hydrogens last, ±0.1 kcal/mol)

## OCCCc1oncc1/N=C\c1ccc2cccnc2c1

conformer: shape, ΔE (kcal/mol)
1: H22-O1-C2-C3 -74°; O1-C2-C3-C4 68°; C2-C3-C4-C5 -83°; C3-C4-C5-O6 -87°; C8-C9-N10-C11 -38°; hydrogen bond O1-H···N10 1.96 Å, 0.00
2: H22-O1-C2-C3 -178°; O1-C2-C3-C4 61°; C2-C3-C4-C5 172°; C3-C4-C5-O6 65°; C8-C9-N10-C11 -131°, 0.09
3: H22-O1-C2-C3 157°; O1-C2-C3-C4 -61°; C2-C3-C4-C5 -62°; C3-C4-C5-O6 -81°; C8-C9-N10-C11 -132°, 0.31
4: H22-O1-C2-C3 169°; O1-C2-C3-C4 -61°; C2-C3-C4-C5 -61°; C3-C4-C5-O6 -52°; C8-C9-N10-C11 -136°, 1.40
5: H22-O1-C2-C3 74°; O1-C2-C3-C4 -77°; C2-C3-C4-C5 69°; C3-C4-C5-O6 -82°; C8-C9-N10-C11 -128°, 1.70

## OCCN(C1CCCCC1)[C@H]1CC[C@H]2CCO[C@H]2S1

1: H20-O1-C2-C3 39°; O1-C2-C3-N4 -52°; C2-C3-N4-C5 -76°; C3-N4-C5-C6 -29°; C3-N4-C11-C12 -60°; hydrogen bond O1-H···N4 2.23 Å, 0.00
2: H20-O1-C2-C3 65°; O1-C2-C3-N4 -178°; C2-C3-N4-C5 56°; C3-N4-C5-C6 52°; C3-N4-C11-C12 -49°, 3.42
3: H20-O1-C2-C3 -176°; O1-C2-C3-N4 -174°; C2-C3-N4-C5 86°; C3-N4-C5-C6 83°; C3-N4-C11-C12 -44°, 3.48
4: H20-O1-C2-C3 -176°; O1-C2-C3-N4 -180°; C2-C3-N4-C5 107°; C3-N4-C5-C6 -57°; C3-N4-C11-C12 -46°, 4.16
5: H20-O1-C2-C3 -65°; O1-C2-C3-N4 -179°; C2-C3-N4-C5 -62°; C3-N4-C5-C6 -168°; C3-N4-C11-C12 135°, 5.56

## OCCN(C1CCCCC1)[C@H]1CC[C@H]2CCO[C@@H]2S1

1: H20-O1-C2-C3 87°; O1-C2-C3-N4 -76°; C2-C3-N4-C5 -93°; C3-N4-C5-C6 -79°; C3-N4-C11-C12 146°, 0.00
2: H20-O1-C2-C3 -75°; O1-C2-C3-N4 76°; C2-C3-N4-C5 142°; C3-N4-C5-C6 -157°; C3-N4-C11-C12 -29°, 1.00
3: H20-O1-C2-C3 -73°; O1-C2-C3-N4 75°; C2-C3-N4-C5 136°; C3-N4-C5-C6 62°; C3-N4-C11-C12 -27°, 1.37
4: H20-O1-C2-C3 -64°; O1-C2-C3-N4 -167°; C2-C3-N4-C5 -74°; C3-N4-C5-C6 -44°; C3-N4-C11-C12 47°; N4 on C5 equatorial; N4 on C11 axial; C15 on C14 equatorial; O17 on C18 equatorial, 1.60
5: H20-O1-C2-C3 173°; O1-C2-C3-N4 95°; C2-C3-N4-C5 -69°; C3-N4-C5-C6 -48°; C3-N4-C11-C12 167°; N4 on C5 equatorial; N4 on C11 axial; C15 on C14 equatorial; O17 on C18 equatorial, 3.05

## OCCN(C1CCCCC1)[C@H]1CC[C@@H]2CCO[C@@H]2S1

1: H20-O1-C2-C3 -66°; O1-C2-C3-N4 178°; C2-C3-N4-C5 136°; C3-N4-C5-C6 -77°; C3-N4-C11-C12 158°; N4 on C5 equatorial; N4 on C11 equatorial; C15 on C14 equatorial; O17 on C18 axial, 0.00
2: H20-O1-C2-C3 42°; O1-C2-C3-N4 -55°; C2-C3-N4-C5 142°; C3-N4-C5-C6 44°; C3-N4-C11-C12 156°; hydrogen bond O1-H···N4 2.25 Å, 2.54
3: H20-O1-C2-C3 -64°; O1-C2-C3-N4 177°; C2-C3-N4-C5 131°; C3-N4-C5-C6 169°; C3-N4-C11-C12 150°; N4 on C5 equatorial; N4 on C11 equatorial; C15 on C14 equatorial; O17 on C18 axial, 2.54
4: H20-O1-C2-C3 49°; O1-C2-C3-N4 -52°; C2-C3-N4-C5 -104°; C3-N4-C5-C6 177°; C3-N4-C11-C12 -64°; hydrogen bond O1-H···N4 2.29 Å, 3.16
5: H20-O1-C2-C3 49°; O1-C2-C3-N4 -58°; C2-C3-N4-C5 143°; C3-N4-C5-C6 74°; C3-N4-C11-C12 -23°, 5.41

## OCCN(Cc1cccnn1)c1ncns1

1: H17-O1-C2-C3 -81°; O1-C2-C3-N4 59°; C2-C3-N4-C5 67°; C3-N4-C5-C6 -114°; N4-C5-C6-C7 -136°; hydrogen bond O1-H···N11 1.98 Å, 0.00
2: H17-O1-C2-C3 40°; O1-C2-C3-N4 59°; C2-C3-N4-C5 -72°; C3-N4-C5-C6 -52°; N4-C5-C6-C7 -91°; hydrogen bond O1-H···N11 2.09 Å, 2.84
3: H17-O1-C2-C3 -70°; O1-C2-C3-N4 59°; C2-C3-N4-C5 -110°; C3-N4-C5-C6 -80°; N4-C5-C6-C7 -93°, 3.29
4: H17-O1-C2-C3 -47°; O1-C2-C3-N4 94°; C2-C3-N4-C5 105°; C3-N4-C5-C6 -71°; N4-C5-C6-C7 -84°; hydrogen bond O1-H···N13 1.95 Å, 3.32
5: H17-O1-C2-C3 29°; O1-C2-C3-N4 -82°; C2-C3-N4-C5 -103°; C3-N4-C5-C6 -72°; N4-C5-C6-C7 -50°; hydrogen bond O1-H···N13 1.96 Å, 3.65

## OCCN(Cc1ccsc1)Nc1cccnn1

1: H18-O1-C2-C3 46°; O1-C2-C3-N4 -61°; C2-C3-N4-C5 164°; C3-N4-C5-C6 -172°; N4-C5-C6-C7 -91°, 0.00
2: H18-O1-C2-C3 46°; O1-C2-C3-N4 -61°; C2-C3-N4-C5 167°; C3-N4-C5-C6 -67°; N4-C5-C6-C7 -55°, 1.12
3: H18-O1-C2-C3 -70°; O1-C2-C3-N4 -178°; C2-C3-N4-C5 -168°; C3-N4-C5-C6 170°; N4-C5-C6-C7 -78°, 2.11
4: H18-O1-C2-C3 179°; O1-C2-C3-N4 -55°; C2-C3-N4-C5 87°; C3-N4-C5-C6 61°; N4-C5-C6-C7 60°, 2.98
5: H18-O1-C2-C3 -68°; O1-C2-C3-N4 179°; C2-C3-N4-C5 -169°; C3-N4-C5-C6 69°; N4-C5-C6-C7 57°, 3.28